Bond strengths, calculated (gas phase, 298.15 K, some bonds left out, ±0.5 kcal/mol)

COOC1CC(O)CO1:

bond: radicals formed | bond dissociation enthalpy (kcal/mol)
C-O: [CH3] + [O]OC1CC(O)CO1 | 69.3
O-O: C[O] + [O]C1CC(O)CO1 | 39.1
C-O: CO[O] + OC1C[CH]OC1 | 72.8
C-O: COOC1C[CH]CO1 + [OH] | 95.1
C-H: COOC1[CH]C(O)CO1 + [H] | 101.1
C-H: COOC1C[C](O)CO1 + [H] | 97.4
O-H: COOC1CC([O])CO1 + [H] | 107.1
C-H: COOC1CC(O)[CH]O1 + [H] | 94.8

COOC1CC(OC(C)=O)CO1:

C-O: [CH3] + CC(=O)OC1COC(O[O])C1 | 69.8
O-O: C[O] + CC(=O)OC1COC([O])C1 | 39.4
C-O: CO[O] + CC(=O)OC1C[CH]OC1 | 72.9
C-O: COOC1C[CH]CO1 + CC([O])=O | 88.7
C-O: COOC1CC([O])CO1 + C[C]=O | 100.8
C-C: COOC1CC(O[C]=O)CO1 + [CH3] | 94.7
C-H: COOC1[CH]C(OC(C)=O)CO1 + [H] | 101.1
C-H: COOC1C[C](OC(C)=O)CO1 + [H] | 100.0
C-H: [CH2]C(=O)OC1COC(OOC)C1 + [H] | 98.5
C-H: COOC1CC(OC(C)=O)[CH]O1 + [H] | 95.3

COOC1CCCO1:

C-O: [CH3] + [O]OC1CCCO1 | 68.6
O-O: C[O] + [O]C1CCCO1 | 38.7
C-O: CO[O] + [CH]1CCCO1 | 72.7
C-H: COOC1[CH]CCO1 + [H] | 99.1
C-H: COOC1C[CH]CO1 + [H] | 98.5
C-H: COOC1CC[CH]O1 + [H] | 95.1

COP(=O)(OC)C1CC(C(C)C)CO1:

C-O: [CH3] + COP([O])(=O)C1CC(C(C)C)CO1 | 80.3
O-P: C[O] + CO[P](=O)C1CC(C(C)C)CO1 | 109.4
C-P: CO[P](=O)OC + CC(C)C1C[CH]OC1 | 84.3
C-C: COP(=O)(OC)C1C[CH]CO1 + C[CH]C | 87.0
C-C: C[CH]C1COC(P(=O)(OC)OC)C1 + [CH3] | 88.4
C-H: [CH2]OP(=O)(OC)C1CC(C(C)C)CO1 + [H] | 99.8
C-H: COP(=O)(OC)[C]1CC(C(C)C)CO1 + [H] | 89.9
C-H: COP(=O)(OC)C1[CH]C(C(C)C)CO1 + [H] | 98.4
C-H: COP(=O)(OC)C1C[C](C(C)C)CO1 + [H] | 97.1
C-H: COP(=O)(OC)C1CC([C](C)C)CO1 + [H] | 97.8
C-H: [CH2]C(C)C1COC(P(=O)(OC)OC)C1 + [H] | 102.0
C-H: COP(=O)(OC)C1CC(C(C)C)[CH]O1 + [H] | 95.7